Computed bond dissociation enthalpy by substituent (gas phase, 298.15 K, ±2 kJ/mol)

substituent: molecule; product; bond dissociation enthalpy (kJ/mol)
tert-butyl: COC(=O)CNC(=O)c1cccc(C(C)(C)C)c1; [CH2]C(=O)OC + CC(C)(C)c1cccc(C([NH])=O)c1; 380.9
dimethylamino: COC(=O)CNC(=O)c1cccc(N(C)C)c1; [CH2]C(=O)OC + CN(C)c1cccc(C([NH])=O)c1; 381.0
methyl: COC(=O)CNC(=O)c1cccc(C)c1; [CH2]C(=O)OC + Cc1cccc(C([NH])=O)c1; 381.0
ethyl: CCc1cccc(C(=O)NCC(=O)OC)c1; CCc1cccc(C([NH])=O)c1 + [CH2]C(=O)OC; 381.1
aminomethyl: COC(=O)CNC(=O)c1cccc(CN)c1; [CH2]C(=O)OC + [NH]C(=O)c1cccc(CN)c1; 381.1
isopropyl: COC(=O)CNC(=O)c1cccc(C(C)C)c1; [CH2]C(=O)OC + CC(C)c1cccc(C([NH])=O)c1; 381.2
H: COC(=O)CNC(=O)c1ccccc1; [CH2]C(=O)OC + [NH]C(=O)c1ccccc1; 381.2
vinyl: C=Cc1cccc(C(=O)NCC(=O)OC)c1; C=Cc1cccc(C([NH])=O)c1 + [CH2]C(=O)OC; 381.5
hydroxymethyl: COC(=O)CNC(=O)c1cccc(CO)c1; [CH2]C(=O)OC + [NH]C(=O)c1cccc(CO)c1; 381.5
amino: COC(=O)CNC(=O)c1cccc(N)c1; [CH2]C(=O)OC + [NH]C(=O)c1cccc(N)c1; 381.6
methoxy: COC(=O)CNC(=O)c1cccc(OC)c1; [CH2]C(=O)OC + COc1cccc(C([NH])=O)c1; 381.8
methylthio: COC(=O)CNC(=O)c1cccc(SC)c1; [CH2]C(=O)OC + CSc1cccc(C([NH])=O)c1; 381.8
cyclopropyl: COC(=O)CNC(=O)c1cccc(C2CC2)c1; [CH2]C(=O)OC + [NH]C(=O)c1cccc(C2CC2)c1; 382.0
acetoxy: COC(=O)CNC(=O)c1cccc(OC(C)=O)c1; [CH2]C(=O)OC + CC(=O)Oc1cccc(C([NH])=O)c1; 382.3
mercapto: COC(=O)CNC(=O)c1cccc(S)c1; [CH2]C(=O)OC + [NH]C(=O)c1cccc(S)c1; 382.4
ethynyl: C#Cc1cccc(C(=O)NCC(=O)OC)c1; C#Cc1cccc(C([NH])=O)c1 + [CH2]C(=O)OC; 382.4
hydroxy: COC(=O)CNC(=O)c1cccc(O)c1; [CH2]C(=O)OC + [NH]C(=O)c1cccc(O)c1; 382.5
chloro: COC(=O)CNC(=O)c1cccc(Cl)c1; [CH2]C(=O)OC + [NH]C(=O)c1cccc(Cl)c1; 382.6
fluoro: COC(=O)CNC(=O)c1cccc(F)c1; [CH2]C(=O)OC + [NH]C(=O)c1cccc(F)c1; 382.6
acetyl: COC(=O)CNC(=O)c1cccc(C(C)=O)c1; [CH2]C(=O)OC + CC(=O)c1cccc(C([NH])=O)c1; 382.7
bromo: COC(=O)CNC(=O)c1cccc(Br)c1; [CH2]C(=O)OC + [NH]C(=O)c1cccc(Br)c1; 382.7
acetamido: COC(=O)CNC(=O)c1cccc(NC(C)=O)c1; [CH2]C(=O)OC + CC(=O)Nc1cccc(C([NH])=O)c1; 382.8
methylsulfonyl: COC(=O)CNC(=O)c1cccc(S(C)(=O)=O)c1; [CH2]C(=O)OC + CS(=O)(=O)c1cccc(C([NH])=O)c1; 382.8
methoxycarbonyl: COC(=O)CNC(=O)c1cccc(C(=O)OC)c1; [CH2]C(=O)OC + COC(=O)c1cccc(C([NH])=O)c1; 382.9
formyl: COC(=O)CNC(=O)c1cccc(C=O)c1; [CH2]C(=O)OC + [NH]C(=O)c1cccc(C=O)c1; 383.0
carboxy: COC(=O)CNC(=O)c1cccc(C(=O)O)c1; [CH2]C(=O)OC + [NH]C(=O)c1cccc(C(=O)O)c1; 383.3
trifluoromethyl: COC(=O)CNC(=O)c1cccc(C(F)(F)F)c1; [CH2]C(=O)OC + [NH]C(=O)c1cccc(C(F)(F)F)c1; 383.4
cyano: COC(=O)CNC(=O)c1cccc(C#N)c1; [CH2]C(=O)OC + N#Cc1cccc(C([NH])=O)c1; 383.9
carbamoyl: COC(=O)CNC(=O)c1cccc(C(N)=O)c1; [CH2]C(=O)OC + [NH]C(=O)c1cccc(C(N)=O)c1; 383.9
nitro: COC(=O)CNC(=O)c1cccc([N+](=O)[O-])c1; [CH2]C(=O)OC + [NH]C(=O)c1cccc([N+](=O)[O-])c1; 385.0

acetamido: CC(=O)NCC(OC(C)=O)C(C)(C)C; [CH2]C(=O)OC(CNC(C)=O)C(C)(C)C + [H]; 412.2
H: CC(=O)OC(C)C(C)(C)C; [CH2]C(=O)OC(C)C(C)(C)C + [H]; 412.3
cyclobutyl: CC(=O)OC(CC1CCC1)C(C)(C)C; [CH2]C(=O)OC(CC1CCC1)C(C)(C)C + [H]; 412.3
tert-butyl: CC(=O)OC(CC(C)(C)C)C(C)(C)C; [CH2]C(=O)OC(CC(C)(C)C)C(C)(C)C + [H]; 412.4
formyl: CC(=O)OC(CC=O)C(C)(C)C; [CH2]C(=O)OC(CC=O)C(C)(C)C + [H]; 413.1
acetyl: CC(=O)CC(OC(C)=O)C(C)(C)C; [CH2]C(=O)OC(CC(C)=O)C(C)(C)C + [H]; 414.4

dimethylamino: COP(=O)(OC)OCN(C)C; C[O] + CO[P](=O)OCN(C)C; 466.5
dimethylphosphino: COP(=O)(OC)OCP(C)C; C[O] + CO[P](=O)OCP(C)C; 468.5
trimethylsilyl: COP(=O)(OC)OC[Si](C)(C)C; C[O] + CO[P](=O)OC[Si](C)(C)C; 469.8
2-hydroxyethyl: COP(=O)(OC)OCCCO; C[O] + CO[P](=O)OCCCO; 470.0
methylthio: COP(=O)(OC)OCSC; C[O] + CO[P](=O)OCSC; 470.6
tert-butyl: COP(=O)(OC)OCC(C)(C)C; C[O] + CO[P](=O)OCC(C)(C)C; 470.8
ethynyl: C#CCOP(=O)(OC)OC; C#CCO[P](=O)OC + C[O]; 471.0
silyl: COP(=O)(OC)OC[SiH3]; C[O] + CO[P](=O)OC[SiH3]; 471.0
methyl: CCOP(=O)(OC)OC; CCO[P](=O)OC + C[O]; 471.1
methoxymethyl: COCCOP(=O)(OC)OC; COCCO[P](=O)OC + C[O]; 471.5
bromo: COP(=O)(OC)OCBr; C[O] + CO[P](=O)OCBr; 471.9
isopropenyl: C=C(C)COP(=O)(OC)OC; C=C(C)CO[P](=O)OC + C[O]; 472.0
2-oxopropyl: COP(=O)(OC)OCCC(C)=O; C[O] + CO[P](=O)OCCC(C)=O; 472.2
isopropyl: COP(=O)(OC)OCC(C)C; C[O] + CO[P](=O)OCC(C)C; 472.3
ethyl: CCCOP(=O)(OC)OC; CCCO[P](=O)OC + C[O]; 472.4
chloro: COP(=O)(OC)OCCl; C[O] + CO[P](=O)OCCl; 472.5
4-aminophenyl: COP(=O)(OC)OCc1ccc(N)cc1; C[O] + CO[P](=O)OCc1ccc(N)cc1; 472.5
cyclopropyl: COP(=O)(OC)OCC1CC1; C[O] + CO[P](=O)OCC1CC1; 472.6
4-chlorophenyl: COP(=O)(OC)OCc1ccc(Cl)cc1; C[O] + CO[P](=O)OCc1ccc(Cl)cc1; 472.9
4-methoxyphenyl: COc1ccc(COP(=O)(OC)OC)cc1; COc1ccc(CO[P](=O)OC)cc1 + C[O]; 473.0
methoxy: COCOP(=O)(OC)OC; COCO[P](=O)OC + C[O]; 473.1
4-(trifluoromethyl)phenyl: COP(=O)(OC)OCc1ccc(C(F)(F)F)cc1; C[O] + CO[P](=O)OCc1ccc(C(F)(F)F)cc1; 473.2
4-fluorophenyl: COP(=O)(OC)OCc1ccc(F)cc1; C[O] + CO[P](=O)OCc1ccc(F)cc1; 473.3
fluoromethyl: COP(=O)(OC)OCCF; C[O] + CO[P](=O)OCCF; 473.3
methylsulfinyl: COP(=O)(OC)OCS(C)=O; C[O] + CO[P](=O)OCS(C)=O; 473.4
2-thienyl: COP(=O)(OC)OCc1cccs1; C[O] + CO[P](=O)OCc1cccs1; 473.6
phenyl: COP(=O)(OC)OCc1ccccc1; C[O] + CO[P](=O)OCc1ccccc1; 473.9
phenoxy: COP(=O)(OC)OCOc1ccccc1; C[O] + CO[P](=O)OCOc1ccccc1; 474.2
dihydroxyboryl: COP(=O)(OC)OCB(O)O; C[O] + CO[P](=O)OCB(O)O; 474.2
mercapto: COP(=O)(OC)OCS; C[O] + CO[P](=O)OCS; 474.4
allyl: C=CCCOP(=O)(OC)OC; C=CCCO[P](=O)OC + C[O]; 474.6
amino: COP(=O)(OC)OCN; C[O] + CO[P](=O)OCN; 475.9
acetoxy: COP(=O)(OC)OCOC(C)=O; C[O] + CO[P](=O)OCOC(C)=O; 476.0
nitro: COP(=O)(OC)OC[N+](=O)[O-]; C[O] + CO[P](=O)OC[N+](=O)[O-]; 476.2
hydroxymethyl: COP(=O)(OC)OCCO; C[O] + CO[P](=O)OCCO; 476.8
cyano: COP(=O)(OC)OCC#N; C[O] + CO[P](=O)OCC#N; 477.0
chloromethyl: COP(=O)(OC)OCCCl; C[O] + CO[P](=O)OCCCl; 477.1
difluoromethyl: COP(=O)(OC)OCC(F)F; C[O] + CO[P](=O)OCC(F)F; 477.4
carbamoyl: COP(=O)(OC)OCC(N)=O; C[O] + CO[P](=O)OCC(N)=O; 477.9
methylsulfonyl: COP(=O)(OC)OCS(C)(=O)=O; C[O] + CO[P](=O)OCS(C)(=O)=O; 480.7